**Conformers (calculated, isolated molecules, atoms numbered as in the SMILES, hydrogens last, ±0.4 kJ/mol)**

CCC[C@](O)(C#N)CC#N:

conformer: shape, ΔE (kJ/mol)
- 1: C1-C2-C3-C4 -179°; C2-C3-C4-O5 61°; C3-C4-O5-H18 -178°; C3-C4-C8-C9 -172°, 0.0
- 2: C1-C2-C3-C4 -174°; C2-C3-C4-O5 -180°; C3-C4-O5-H18 -178°; C3-C4-C8-C9 -171°, 1.5
- 3: C1-C2-C3-C4 179°; C2-C3-C4-O5 61°; C3-C4-O5-H18 -52°; C3-C4-C8-C9 -57°, 2.3
- 4: C1-C2-C3-C4 174°; C2-C3-C4-O5 -62°; C3-C4-O5-H18 -61°; C3-C4-C8-C9 51°, 4.6
- 5: C1-C2-C3-C4 174°; C2-C3-C4-O5 -62°; C3-C4-O5-H18 -166°; C3-C4-C8-C9 54°, 6.9

CCC[C@](O)(C#N)CF:

- 1: C1-C2-C3-C4 -180°; C2-C3-C4-O5 59°; C3-C4-O5-H17 172°; C3-C4-C8-F9 -174°, 0.0
- 2: C1-C2-C3-C4 172°; C2-C3-C4-O5 -60°; C3-C4-O5-H17 175°; C3-C4-C8-F9 -176°, 4.8
- 3: C1-C2-C3-C4 -67°; C2-C3-C4-O5 73°; C3-C4-O5-H17 170°; C3-C4-C8-F9 -172°, 5.8
- 4: C1-C2-C3-C4 177°; C2-C3-C4-O5 62°; C3-C4-O5-H17 -61°; C3-C4-C8-F9 57°, 6.7
- 5: C1-C2-C3-C4 180°; C2-C3-C4-O5 59°; C3-C4-O5-H17 180°; C3-C4-C8-F9 -57°, 8.7

CN(C)[C@](C)(O)C#N:

- 1: C1-N2-C4-C5 -176°; N2-C4-O6-H18 50°, 0.0
- 2: C1-N2-C4-C5 54°; N2-C4-O6-H18 -68°, 3.0
- 3: C1-N2-C4-C5 176°; N2-C4-O6-H18 -73°, 6.6
- 4: C1-N2-C4-C5 55°; N2-C4-O6-H18 180°, 6.6
- 5: C1-N2-C4-C5 55°; N2-C4-O6-H18 87°, 10.6

CN(C)[C@](O)(C#N)CB(O)O:

- 1: C1-N2-C4-O5 179°; N2-C4-O5-H18 71°; N2-C4-C8-B9 -54°; C4-C8-B9-O10 -52°; C8-B9-O10-H21 178°; hydrogen bond O5-H···O10 1.98 Å, 0.0
- 2: C1-N2-C4-O5 59°; N2-C4-O5-H18 174°; N2-C4-C8-B9 173°; C4-C8-B9-O10 37°; C8-B9-O10-H21 -178°; hydrogen bond O5-H···O10 1.98 Å, 4.3
- 3: C1-N2-C4-O5 -179°; N2-C4-O5-H18 72°; N2-C4-C8-B9 -52°; C4-C8-B9-O10 -57°; C8-B9-O10-H21 176°; hydrogen bond O5-H···O10 2.02 Å, 7.8

CN(C)[C@](O)(C#N)CCC#N:

- 1: C1-N2-C4-O5 53°; N2-C4-O5-H18 61°; N2-C4-C8-C9 -46°; C4-C8-C9-C10 -57°, 0.0
- 2: C1-N2-C4-O5 -171°; N2-C4-O5-H18 42°; N2-C4-C8-C9 -172°; C4-C8-C9-C10 177°, 0.1
- 3: C1-N2-C4-O5 168°; N2-C4-O5-H18 -48°; N2-C4-C8-C9 179°; C4-C8-C9-C10 179°, 1.7
- 4: C1-N2-C4-O5 -175°; N2-C4-O5-H18 58°; N2-C4-C8-C9 -165°; C4-C8-C9-C10 80°, 2.4
- 5: C1-N2-C4-O5 -178°; N2-C4-O5-H18 -77°; N2-C4-C8-C9 -56°; C4-C8-C9-C10 -179°, 4.1

CN(C)[C@](O)(C#N)CS:

- 1: C1-N2-C4-O5 55°; N2-C4-O5-H16 74°; N2-C4-C8-S9 -64°; C4-C8-S9-H19 56°, 0.0
- 2: C1-N2-C4-O5 62°; N2-C4-O5-H16 179°; N2-C4-C8-S9 -179°; C4-C8-S9-H19 96°, 14.1
- 3: C1-N2-C4-O5 -58°; N2-C4-O5-H16 166°; N2-C4-C8-S9 -174°; C4-C8-S9-H19 -66°, 14.4
- 4: C1-N2-C4-O5 -72°; N2-C4-O5-H16 -41°; N2-C4-C8-S9 62°; C4-C8-S9-H19 67°, 14.9
- 5: C1-N2-C4-O5 -168°; N2-C4-O5-H16 40°; N2-C4-C8-S9 84°; C4-C8-S9-H19 70°, 17.7